Calculated conformers of CO[C@@H]1CSC[C@@H](SC)N(C(C)C)C1 (isolated molecules, atoms numbered as in the SMILES, hydrogens last, ±0.1 kcal/mol)

conformer: shape | ΔE (kcal/mol)
1: C1-O2-C3-C4 -152°; C6-C7-S8-C9 86°; C7-N10-C11-C12 -80° | 0.00
2: C1-O2-C3-C4 -73°; C6-C7-S8-C9 85°; C7-N10-C11-C12 -77° | 0.07
3: C1-O2-C3-C4 -157°; C6-C7-S8-C9 72°; C7-N10-C11-C12 157° | 1.78
4: C1-O2-C3-C4 -81°; C6-C7-S8-C9 71°; C7-N10-C11-C12 -41° | 1.96
5: C1-O2-C3-C4 -157°; C6-C7-S8-C9 -85°; C7-N10-C11-C12 -80° | 2.59